# Calculated reaction thermochemistry (gas phase, 298.15 K, from a machine-learned potential, ±3 kJ/mol)

{"reaction": "Cc1csc(O)n1 + nitric acid, O[N+](=O)[O-] -> Cc1nc(O)sc1[N+](=O)[O-] + water, O", "reaction_enthalpy_kj_per_mol": -108.1, "gibbs_energy_of_reaction_kj_per_mol": -102.9, "log10_k": 18.0}
{"reaction": "Cc1csc(O)n1 + chlorine, ClCl -> Oc1nc(CCl)cs1 + hydrogen chloride, Cl", "reaction_enthalpy_kj_per_mol": -108.1, "gibbs_energy_of_reaction_kj_per_mol": -106.6, "log10_k": 18.7}
{"reaction": "Cc1csc(O)n1 + chlorine, ClCl -> Cc1nc(O)sc1Cl + hydrogen chloride, Cl", "reaction_enthalpy_kj_per_mol": -104.5, "gibbs_energy_of_reaction_kj_per_mol": -103.7, "log10_k": 18.2}
{"reaction": "Cc1csc(S(C)(=O)=O)n1 + chlorine, ClCl -> CS(=O)(=O)c1nc(CCl)cs1 + hydrogen chloride, Cl", "reaction_enthalpy_kj_per_mol": -106.1, "gibbs_energy_of_reaction_kj_per_mol": -103.4, "log10_k": 18.1}
{"reaction": "Cc1csc(S(C)(=O)=O)n1 + chlorine, ClCl -> Cc1csc(S(=O)(=O)CCl)n1 + hydrogen chloride, Cl", "reaction_enthalpy_kj_per_mol": -95.6, "gibbs_energy_of_reaction_kj_per_mol": -92.8, "log10_k": 16.3}
{"reaction": "Cc1csc(S(C)(=O)=O)n1 + nitric acid, O[N+](=O)[O-] -> Cc1nc(S(C)(=O)=O)sc1[N+](=O)[O-] + water, O", "reaction_enthalpy_kj_per_mol": -94.0, "gibbs_energy_of_reaction_kj_per_mol": -88.2, "log10_k": 15.4}
{"reaction": "Cc1csc(S(C)(=O)=O)n1 + chlorine, ClCl -> Cc1nc(S(C)(=O)=O)sc1Cl + hydrogen chloride, Cl", "reaction_enthalpy_kj_per_mol": -102.7, "gibbs_energy_of_reaction_kj_per_mol": -101.9, "log10_k": 17.8}
{"reaction": "Cc1csc([N+](=O)[O-])n1 + chlorine, ClCl -> O=[N+]([O-])c1nc(CCl)cs1 + hydrogen chloride, Cl", "reaction_enthalpy_kj_per_mol": -102.9, "gibbs_energy_of_reaction_kj_per_mol": -100.6, "log10_k": 17.6}
{"reaction": "Cc1csc([N+](=O)[O-])n1 + 3 hydrogen, [H][H] -> Cc1csc(N)n1 + 2 water, O", "reaction_enthalpy_kj_per_mol": -496.1, "gibbs_energy_of_reaction_kj_per_mol": -481.9, "log10_k": 84.4}
{"reaction": "Cc1csc([N+](=O)[O-])n1 + nitric acid, O[N+](=O)[O-] -> Cc1nc([N+](=O)[O-])sc1[N+](=O)[O-] + water, O", "reaction_enthalpy_kj_per_mol": -91.4, "gibbs_energy_of_reaction_kj_per_mol": -85.8, "log10_k": 15.0}